Enthalpies of isomers, calculated (gas phase, 298.15 K, machine-learned potential, ±0.9 kJ/mol):

**C17H23F3N2O**

| isomer | ΔH relative to the lowest isomer listed (kJ/mol) |
| --- | --- |
| FC(F)(F)c1cc(OC[C@@H]2CCC[C@@H]3CCCCN[C@@H]32)ccn1 | 5.4 |
| FC(F)(F)c1cc(OC[C@@H]2CCC[C@H]3CCCCN[C@H]32)ccn1 | 0.0 |
| FC(F)(F)c1cc(OC[C@@H]2CCC[C@@H]3CCCCN[C@H]32)ccn1 | 0.4 |
| FC(F)(F)c1cc(OC[C@@H]2CCC[C@H]3CCCCN[C@@H]32)ccn1 | 5.5 |

**C7H14N2O**

| isomer | ΔH relative to the lowest isomer listed (kJ/mol) |
| --- | --- |
| NN[C@@H]1CCC[C@H](C=O)C1 | 0.0 |
| NN[C@@H]1CCC[C@@H](C=O)C1 | 1.0 |

**C5H9BrSi**

| isomer | ΔH relative to the lowest isomer listed (kJ/mol) |
| --- | --- |
| [SiH3][C@@H]1C[C@H]1/C=C\Br | 0.0 |
| [SiH3][C@@H]1C[C@@H]1/C=C/Br | 7.5 |
| [SiH3][C@@H]1C[C@H]1/C=C/Br | 8.2 |
| [SiH3][C@@H]1C[C@@H]1/C=C\Br | 4.5 |

**C9H11NOS**

| isomer | ΔH relative to the lowest isomer listed (kJ/mol) |
| --- | --- |
| C/C(=C\c1ccncc1)[S@@](C)=O | 0.0 |
| C/C(=C/c1ccncc1)[S@@](C)=O | 12.8 |